Isomers (computed, isolated molecules, 298.15 K)

C3H7NOS (±1.2 kJ/mol)

isomer	enthalpy above the lowest of these (kJ/mol)
CS/C=[N+](/C)[O-]	221
OC[C@H]1C[N@]1S	182
C=NC[S@](C)=O	154
COCC(N)=S	47
O[C@H]1NCCS1	28
CC(=S)OCN	27
CSCC(=N)O	3
NCCC(=O)S	0

C15H18F3N3O2 (±1.4 kJ/mol)

isomer	enthalpy above the lowest of these (kJ/mol)
C=CCc1c(C)ncnc1C(=O)O[C@H]1[C@H](C)CCN1C(F)(F)F	1
C=CCc1c(C)ncnc1C(=O)O[C@H]1[C@@H](C)CCN1C(F)(F)F	0

C8H13N (±1.7 kJ/mol)

isomer	enthalpy above the lowest of these (kJ/mol)
NC/C=C/C=C/C1CC1	75
N/C=C/C=C/C1CCC1	43
CC/C=C/C=C/C=C/N	0

C16H29NO (±1.2 kJ/mol)

isomer	enthalpy above the lowest of these (kJ/mol)
O[C@H](C1CCCCC1)[C@@]12CCC[C@H]1CCCCN2	26
O[C@H](C1CCCCC1)[C@]12CCC[C@@H]1CCCCN2	16
O[C@H](C1CCCCC1)[C@@]12CCC[C@@H]1CCCCN2	6
O[C@H](C1CCCCC1)[C@]12CCC[C@H]1CCCCN2	0

C20H25NS (±1.3 kJ/mol)

isomer	enthalpy above the lowest of these (kJ/mol)
c1ccc2cc(S[C@H]3CCC[C@H]4CCCC[C@H]4N3)ccc2c1	30
c1ccc2cc(S[C@H]3CCC[C@@H]4CCCC[C@@H]4N3)ccc2c1	23
c1ccc2cc(S[C@H]3CCC[C@@H]4CCCC[C@H]4N3)ccc2c1	18
c1ccc2cc(S[C@H]3CCC[C@H]4CCCC[C@@H]4N3)ccc2c1	0

C10H11BrO (±0.9 kJ/mol)

isomer	enthalpy above the lowest of these (kJ/mol)
O[C@H](Br)/C=C\Cc1ccccc1	5
O[C@H](Br)/C=C/Cc1ccccc1	0

C13H24OS (±1 kJ/mol)

isomer	enthalpy above the lowest of these (kJ/mol)
CO[C@H]1CC[C@]2(C(C)(C)C)CCC[C@H]2S1	51
CO[C@H]1CC[C@@]2(C(C)(C)C)CCC[C@@H]2S1	43
CO[C@H]1CC[C@]2(C(C)(C)C)CCC[C@@H]2S1	9
CO[C@H]1CC[C@@]2(C(C)(C)C)CCC[C@H]2S1	0

C9H17N (±0.8 kJ/mol)

isomer	enthalpy above the lowest of these (kJ/mol)
C=C[C@H]1CC[C@H](N(C)C)C1	1
C=C[C@H]1CC[C@@H](N(C)C)C1	0